**Computed geometry (isolated molecules, Å, at the energy minimum)**

42
C14H23N3OS
C 0.8882 -1.3607 0.9729
C 0.9969 2.1363 0.0295
C -1.3897 -1.5719 -1.8731
C -0.3595 -1.5763 0.1496
H 2.2024 3.0839 1.5793
H -3.2589 -2.5351 -3.9309
C -2.8573 -1.5586 -4.1824
H -0.6318 1.4454 -1.2305
H 0.7247 2.3196 2.1737
H 1.7475 -1.7831 0.4436
H 3.4513 1.2700 1.1700
H -3.6761 -2.0599 0.3524
C 1.6314 2.9433 -1.1025
H 3.6609 1.1936 -0.5892
H 0.6902 -3.0718 2.2633
S -1.1647 -1.3977 -3.6008
H 2.6688 3.1967 -0.8877
C 1.1552 2.8869 1.3498
N -2.6130 -1.7628 -1.3825
C -1.6730 -1.9789 2.2813
H 1.0839 3.8759 -1.2429
H -1.8215 -3.0415 2.4961
H -0.4783 -0.5232 3.0417
C -2.6852 -1.8883 -0.0542
C 3.1602 0.7404 0.2643
C 0.7242 -1.9830 2.3501
O 1.0649 0.0331 1.1898
H 1.5992 2.3910 -2.0436
H 3.5140 -0.2871 0.3469
C -1.5841 -1.8007 0.7826
C -0.4908 1.9562 -0.2757
C 1.6515 0.7475 0.0899
N -0.2522 -1.4826 -1.1752
H -2.5469 -1.4557 2.6690
H -2.8089 -1.4427 -5.2627
H -0.9819 1.3706 0.5007
H 1.5838 -1.7156 2.9623
H -3.4847 -0.7843 -3.7528
H 1.3944 0.2304 -0.8384
H 0.6430 3.8481 1.2905
H -0.9829 2.9281 -0.3348
N -0.4951 -1.5358 3.0108
SMILES: CSc1ncc2c(n1)[C@@H](O[C@H](C)C(C)(C)C)CNC2